Relaxed molecules: calculated positions (Å); atoms in the order of the SMILES, hydrogens last

atom x y z
C1 -0.984 -3.008 -0.973
C2 -1.042 -1.681 -1.060
C3 0.146 -0.777 -0.935
C4 -0.018 0.190 0.206
O5 -0.897 1.281 -0.036
C6 0.521 1.556 0.140
Si7 0.920 2.512 1.692
H8 -0.044 -3.519 -0.818
H9 -1.872 -3.617 -1.059
H10 -1.997 -1.193 -1.214
H11 0.275 -0.194 -1.850
H12 1.050 -1.370 -0.781
H13 -0.146 -0.262 1.187
H14 1.016 1.815 -0.794
H15 0.221 1.865 2.816
H16 2.379 2.494 1.926
H17 0.474 3.910 1.558

Bonds of each atom but hydrogen, with their lengths:
C1: C2 1.331, H8 1.081, H9 1.080
C2: C1 1.331, C3 1.498, H10 1.083
C3: C2 1.498, C4 1.505, H11 1.093, H12 1.092
C4: C3 1.505, O5 1.422, C6 1.470, H13 1.088
O5: C4 1.422, C6 1.455
C6: C4 1.470, O5 1.455, Si7 1.866, H14 1.088
Si7: C6 1.866, H15 1.473, H16 1.478, H17 1.474

Double bond: C1=C2

SMILES: C=CC[C@@H]1O[C@H]1[SiH3]

atom x y z
F1 -0.949 -0.801 2.367
C2 -0.895 -1.095 0.997
Si3 -2.612 -0.727 0.273
C4 0.176 -0.283 0.331
C5 0.712 -0.715 -0.882
C6 1.666 0.050 -1.541
C7 2.097 1.252 -0.991
C8 1.566 1.684 0.219
C9 0.605 0.925 0.877
H10 -0.659 -2.157 0.910
H11 -2.886 0.710 0.448
H12 -2.591 -1.074 -1.161
H13 -3.630 -1.535 0.970
H14 0.385 -1.655 -1.309
H15 2.077 -0.296 -2.479
H16 2.844 1.845 -1.499
H17 1.899 2.617 0.653
H18 0.193 1.259 1.818

Bonds of each atom but hydrogen, with their lengths:
F1: C2 1.402
C2: F1 1.402, Si3 1.899, C4 1.500, H10 1.091
Si3: C2 1.899, H11 1.473, H12 1.476, H13 1.475
C4: C2 1.500, C5 1.395, C9 1.393
C5: C4 1.395, C6 1.389, H14 1.083
C6: C5 1.389, C7 1.390, H15 1.081
C7: C6 1.390, C8 1.390, H16 1.081
C8: C7 1.390, C9 1.390, H17 1.082
C9: C4 1.393, C8 1.390, H18 1.080

Aromatic bonds: C4:C5, C4:C9, C5:C6, C6:C7, C7:C8, C8:C9

SMILES: F[C@@H]([SiH3])c1ccccc1

atom x y z
O1 1.178 -4.323 0.031
C2 0.997 -3.585 -0.902
O3 1.301 -3.918 -2.170
C4 0.405 -2.205 -0.819
C5 0.152 -1.763 0.606
C6 -0.911 -2.551 1.362
O7 -1.397 -1.656 2.383
C8 -1.101 -0.377 2.070
O9 -1.372 0.551 2.772
C10 -0.403 -0.355 0.709
O11 0.624 0.591 0.596
C12 0.310 1.835 0.102
C13 -0.954 2.405 0.192
C14 -1.162 3.674 -0.346
C15 -0.125 4.370 -0.950
C16 1.140 3.792 -1.017
C17 1.359 2.525 -0.496
H18 1.663 -4.813 -2.139
H19 1.083 -1.511 -1.318
H20 -0.520 -2.204 -1.401
H21 1.083 -1.791 1.175
H22 -0.528 -3.439 1.848
H23 -1.747 -2.822 0.712
H24 -1.171 -0.186 -0.057
H25 -1.752 1.900 0.714
H26 -2.143 4.120 -0.270
H27 -0.295 5.357 -1.356
H28 1.957 4.325 -1.479
H29 2.332 2.056 -0.544

Bonds of each atom but hydrogen, with their lengths:
O1: C2 1.203
C2: O1 1.203, O3 1.346, C4 1.504
O3: C2 1.346, H18 0.966
C4: C2 1.504, C5 1.513, H19 1.091, H20 1.093
C5: C4 1.513, C6 1.524, C10 1.517, H21 1.091
C6: C5 1.524, O7 1.442, H22 1.082, H23 1.093
O7: C6 1.442, C8 1.350
C8: O7 1.350, O9 1.195, C10 1.530
O9: C8 1.195
C10: C5 1.517, C8 1.530, O11 1.401, H24 1.098
O11: C10 1.401, C12 1.375
C12: O11 1.375, C13 1.389, C17 1.391
C13: C12 1.389, C14 1.394, H25 1.079
C14: C13 1.394, C15 1.387, H26 1.080
C15: C14 1.387, C16 1.392, H27 1.081
C16: C15 1.392, C17 1.387, H28 1.079
C17: C12 1.391, C16 1.387, H29 1.081

Double bonds: O1=C2, C8=O9
Aromatic bonds: C12:C13, C12:C17, C13:C14, C14:C15, C15:C16, C16:C17

SMILES: O=C(O)C[C@@H]1COC(=O)[C@H]1Oc1ccccc1

atom x y z
N1 3.606 -1.534 -2.534
N2 3.012 -0.663 -2.127
N3 2.453 0.376 -1.750
C4 1.308 0.197 -0.936
C5 0.813 -1.054 -0.564
C6 -0.313 -1.129 0.239
C7 -0.948 0.033 0.673
C8 -2.146 -0.108 1.531
O9 -2.616 -1.159 1.889
O10 -2.680 1.079 1.886
C11 -0.448 1.279 0.295
C12 0.676 1.363 -0.507
H13 1.301 -1.960 -0.897
H14 -0.715 -2.085 0.541
H15 -3.443 0.869 2.438
H16 -0.942 2.178 0.632
H17 1.079 2.318 -0.810

Bonds of each atom but hydrogen, with their lengths:
N1: N2 1.130
N2: N1 1.130, N3 1.239
N3: N2 1.239, C4 1.416
C4: N3 1.416, C5 1.396, C12 1.394
C5: C4 1.396, C6 1.385, H13 1.082
C6: C5 1.385, C7 1.393, H14 1.080
C7: C6 1.393, C8 1.480, C11 1.395
C8: C7 1.480, O9 1.206, O10 1.349
O9: C8 1.206
O10: C8 1.349, H15 0.965
C11: C7 1.395, C12 1.383, H16 1.080
C12: C4 1.394, C11 1.383, H17 1.080

Double bonds: N1=N2, N2=N3, C8=O9
Aromatic bonds: C4:C5, C4:C12, C5:C6, C6:C7, C7:C11, C11:C12

SMILES: [N-]=[N+]=Nc1ccc(C(=O)O)cc1